## Geometry, calculated (isolated molecules, Å, at the energy minimum)

30
C11H14N2O3
C -1.5646 -0.2992 1.9171
N -2.2950 0.6040 1.1335
C 2.5506 0.0773 -0.9591
C 0.3568 -0.9012 0.4812
H 3.7215 -0.6153 -3.2586
C -2.8872 0.3854 -0.0863
N -1.5404 0.0243 3.1566
H -0.4303 -1.4558 -1.4256
H -4.6975 1.4979 -0.2016
H -2.5294 1.4583 1.6116
C 1.4914 -0.5234 -1.6293
C 0.4008 -1.0044 -0.9012
H 3.3486 0.6641 0.9344
O 3.6609 0.5804 -1.5651
O -2.8062 -0.6542 -0.7079
H -0.4767 -2.0879 2.0653
C 1.4296 -0.2896 1.1395
H 4.6892 0.8755 -3.2609
C -0.8181 -1.4273 1.2731
C 2.5144 0.1950 0.4326
C -3.6816 1.5664 -0.5896
H -0.8310 -0.4875 4.7925
H -3.7230 1.5162 -1.6723
H -3.2543 2.5172 -0.2781
C 3.7412 0.4366 -2.9686
H -1.4926 -1.9683 0.6170
H 2.9270 0.9640 -3.4688
H 1.4082 -0.1986 2.2183
O -0.7061 -0.8261 3.9038
H 1.4938 -0.6238 -2.7035

Structure: COc1ccc(C/C(=N\O)NC(C)=O)cc1

43
C14H21N5O2S
H 3.1767 -3.7080 0.9920
C 0.0673 -0.6753 0.7733
H 2.9004 1.1403 -1.4988
H 4.4367 -4.5458 0.1011
N -4.1223 1.5150 1.5578
H -7.8037 0.3750 1.1117
H 2.5940 0.6810 1.7168
C -0.9615 1.6946 -2.3086
H 0.9990 3.1782 -1.4026
C -6.8006 0.7276 1.3384
C 1.0644 -1.4952 -0.0330
H 0.9333 -2.5699 0.0720
H -6.8154 1.7896 1.5588
H 2.1227 2.6614 -0.1250
C 0.7357 0.7015 0.8256
N 2.1659 0.3998 0.8507
C 2.4044 -1.0034 0.5352
C 3.5310 -1.2255 -0.4616
H -0.9283 -0.6760 0.3402
C -0.8047 1.5098 -0.9802
H 4.7750 -2.6278 -1.4113
H -1.9412 1.8750 -2.7228
O 4.0935 -0.3062 -1.0164
H 4.8484 -3.1546 1.0962
C 1.4802 2.3218 -0.9357
H 0.4580 1.2559 1.7220
S -5.8385 0.4076 -0.1472
H -0.0056 -1.0617 1.7916
C 4.0949 -3.5651 0.4248
C 3.8848 -2.6605 -0.7869
N -2.9293 1.9593 1.9347
H 3.0710 -3.0554 -1.4020
C -2.0131 1.4540 -0.1214
C -3.2115 0.9350 -0.5645
H -6.3904 0.1831 2.1821
H -3.3143 0.4876 -1.5426
H 2.6405 -1.5809 1.4353
H 0.9930 -1.2318 -1.0904
H -0.1052 1.7305 -2.9651
N 0.4358 1.5054 -0.3677
O 2.2453 1.7002 -1.9382
C -4.2732 1.0081 0.3297
N -1.8935 1.9458 1.1324

Structure: C=C(c1cc(SC)nnn1)N(CO)[C@H]1CC[C@@H](C(=O)CC)N1